Conformers of C=CCS/C=C/CC#N, calculated (gas phase, atoms numbered as in the SMILES, hydrogens last, machine-learned potential, ±0.1 kcal/mol)

| conformer | shape | ΔE (kcal/mol) |
| --- | --- | --- |
| 1 | C1-C2-C3-S4 -115°; C2-C3-S4-C5 64°; C3-S4-C5-C6 -166°; C5-C6-C7-C8 -2° | 0.00 |
| 2 | C1-C2-C3-S4 116°; C2-C3-S4-C5 -64°; C3-S4-C5-C6 -150°; C5-C6-C7-C8 -125° | 0.75 |
| 3 | C1-C2-C3-S4 -118°; C2-C3-S4-C5 -71°; C3-S4-C5-C6 149°; C5-C6-C7-C8 5° | 1.11 |
| 4 | C1-C2-C3-S4 -118°; C2-C3-S4-C5 63°; C3-S4-C5-C6 -172°; C5-C6-C7-C8 -123° | 1.23 |